**Bond dissociation enthalpies of C#CN1CCC(NC(C)=O)CC1 (calculated, isolated molecules, 298.15 K, from a machine-learned potential, ±0.5 kcal/mol)**

| bond | radicals formed | bond dissociation enthalpy (kcal/mol) |
| --- | --- | --- |
| C-N | [C]#C + CC(=O)NC1CC[N]CC1 | 109.3 |
| C-N | C#CN1CC[CH]CC1 + CC([NH])=O | 90.4 |
| C-N | C#CN1CCC([NH])CC1 + acetyl radical (C[C]=O) | 90.9 |
| C-C | C#CN1CCC(N[C]=O)CC1 + methyl radical ([CH3]) | 82.3 |
| C-H | [C]#CN1CCC(NC(C)=O)CC1 + hydrogen atom ([H]) | 107.2 |
| C-H | C#CN1[CH]CC(NC(C)=O)CC1 + hydrogen atom ([H]) | 90.1 |
| C-H | C#CN1C[CH]C(NC(C)=O)CC1 + hydrogen atom ([H]) | 95.5 |
| C-H | C#CN1CC[C](NC(C)=O)CC1 + hydrogen atom ([H]) | 89.2 |
| N-H | C#CN1CCC([N]C(C)=O)CC1 + hydrogen atom ([H]) | 101.5 |
| C-H | C#CN1CCC(NC([CH2])=O)CC1 + hydrogen atom ([H]) | 93.3 |